Computed geometry (isolated molecules, Å, at the energy minimum):

17
C4H9NO3
N 0.8533 -0.7334 -0.5421
C -2.0350 0.6172 1.0162
H -3.1661 1.8467 1.8071
H 0.8591 1.1592 -1.5197
C -0.4405 -0.7709 0.0015
O -0.8228 0.5657 0.4966
H 1.7927 -1.1086 1.2822
H 1.8549 0.5949 0.7882
H 0.1968 -0.2003 -2.4487
H 1.9390 -0.0774 -2.1903
C 0.9651 0.0902 -1.7342
C 1.8930 -0.4393 0.4296
O -2.2790 1.8681 1.4338
O -2.8134 -0.2973 1.1114
H 2.8646 -0.6115 -0.0295
H -0.4898 -1.4499 0.8488
H -1.1717 -1.0534 -0.7509
SMILES: CN(C)COC(=O)O

37
C13H18N6
H -2.9135 -0.8934 -1.8701
N 3.7005 1.4686 -0.9549
C -1.9043 -0.4608 -0.0006
C 0.3808 -1.0068 -1.6741
H -2.2253 2.7571 0.8281
H 1.3813 -1.0427 3.8349
H 1.3230 -0.9869 -2.2227
H 0.0678 -2.7210 -2.7162
C 2.4628 1.5335 -0.5373
H -2.0888 -3.2465 -2.0788
H -1.2613 -1.0188 0.6853
N -0.4892 -1.9650 -2.3411
C -2.5112 -1.4353 -1.0107
H -1.1349 -3.0191 -0.6099
N 4.2843 0.1055 0.8306
H -1.9456 1.4989 2.0212
H 1.7904 2.1125 -1.1524
H -0.4800 0.1634 2.7910
C 2.0057 0.8763 0.6296
C -1.5430 -2.5056 -1.4948
C 0.4872 0.1971 2.3118
N -0.1636 0.3352 -1.6641
H -0.9616 2.9575 2.0433
C 2.9972 0.1573 1.3064
C 0.6767 0.8950 1.1415
C 1.5598 -0.4958 2.9166
H -3.3490 -1.9470 -0.5338
H -2.7035 -0.0361 0.6085
H -0.0023 2.4230 -0.1478
H -1.8683 1.3463 -1.1163
C -1.4515 2.2356 1.3915
H -0.5495 0.5127 -2.5801
H 0.6103 -1.2950 -0.6404
N 2.7865 -0.5372 2.4484
C -0.4447 1.6105 0.4294
N 4.6086 0.7256 -0.2437
C -1.1316 0.7015 -0.6283
SMILES: C[C@@H](c1ccnc2nnncc12)[C@@H]1CCCNCN1

24
C8H13NO2
C -2.7910 1.8522 1.0347
H -3.9579 0.3489 1.6933
C 2.0095 -2.4535 -0.2973
H 1.4392 -3.1894 -0.8669
H -2.5676 -0.1675 0.8031
H 3.9266 -3.0208 -1.1448
C -1.4871 2.1075 0.3299
C 3.3120 -2.1299 -1.0233
H 3.8932 -1.3955 -0.4655
C 1.1671 -1.2346 -0.0735
C -1.2811 3.3187 -0.1878
H 0.4651 1.4358 -0.2050
H -0.3610 3.5575 -0.7022
H -0.5119 -1.9123 -1.1658
H 3.1106 -1.7151 -2.0100
C -0.4332 1.0454 0.2776
H 2.2427 -2.9158 0.6645
H 1.6057 -0.4317 0.5047
O -3.5445 2.7544 1.3476
H -0.1695 0.7125 1.2864
C -0.0622 -1.1228 -0.5790
N -3.0427 0.5465 1.3289
O -0.9224 -0.0714 -0.4617
H -2.0398 4.0809 -0.0881
SMILES: C=C(CO/C=C/CC)C(N)=O

24
C8H13NO2
O -2.4109 -0.7482 2.2744
H 0.6965 -0.8039 -2.2192
H -1.2953 -0.2694 -3.6432
H 1.0909 0.3901 -3.4349
H 1.6043 1.5352 0.5267
C 0.9650 1.1654 -1.4622
H 1.4201 -1.7258 1.7609
H 1.0128 2.2214 -1.6937
C -0.1696 0.6772 3.1270
C -0.0815 -0.2455 2.1678
C 1.3023 0.8144 -0.2235
H -1.5890 0.2145 -1.9679
H 2.0448 -0.0990 2.0809
H -1.1817 1.4265 -3.1753
H -0.4219 -1.5497 -0.0166
N -1.2263 -1.6656 0.5774
H -1.1334 0.9301 3.5438
C -1.3540 -0.8903 1.6885
H -2.0790 -2.0203 0.1828
C -0.9787 0.4066 -2.8500
H 0.7126 1.1735 3.5075
C 0.5040 0.2229 -2.5296
O 1.3239 -0.4959 0.1804
C 1.2442 -0.6641 1.5978
SMILES: C=C(CO/C=C\CC)C(N)=O